Tautomeric equilibria (computed, gas phase, 298.15 K, ±1.2 to 4 kJ/mol)

tautomer A: tautomer B; ΔH (A to B) (kJ/mol); ΔG (A to B) (kJ/mol)
C=C1NC(COC)=CN1Cn1cnc(CCC2COCO2)n1: COCc1cn(Cn2cnc(CCC3COCO3)n2)c(C)n1; -94; -95
CC(=O)C1=CC(C=C(C)O)C1: CC(=O)CC1=CC(C(C)=O)C1; -41; -42
CC(=O)C=C1CC(=C(C)O)C1: CC(=O)CC1=CC(C(C)=O)C1; -29; -30
C=C(O)C=C1CC(=C(C)O)C1: CC(=O)CC1=CC(C(C)=O)C1; -77; -81
C=C(O)C=C1CC(C(=C)O)C1: CC(=O)CC1=CC(C(C)=O)C1; -77; -83
C=C(S)C1CO1: CC(=S)C1CO1; -14; -13
CC(S)=C1CO1: CC(=S)C1CO1; -41; -39
C=COC(CC=NC(C)=O)c1ccc(C)cc1: C=COC(C=CNC(C)=O)c1ccc(C)cc1; -27; -26
C=COC(C=CNC(=C)O)c1ccc(C)cc1: C=COC(C=CNC(C)=O)c1ccc(C)cc1; -105; -106
C=COC(C=CN=C(C)O)c1ccc(C)cc1: C=COC(C=CNC(C)=O)c1ccc(C)cc1; -57; -59
C=COC(CC=NC(=C)O)c1ccc(C)cc1: C=COC(C=CNC(C)=O)c1ccc(C)cc1; -92; -94
C=C(O)OCOCO: CC(=O)OCOCO; -113; -112
C#CCC(C)C=[N+]([O-])O: C#CCC(C)C[N+](=O)[O-]; -49; -49